# Bonds broken and formed (calculated, isolated molecules, 298.15 K, bond dissociation enthalpies in kcal/mol, machine-learned potential, ±0.5 kcal/mol)

CSN1CC(CN)CC1=O + C → CN + CSN1CC(C)CC1=O: ΔH 4.8 kcal/mol
  broken: N-C in CSN1CC(CN)CC1=O 86.1, C-H in C 104.7
  formed: N-C in CN 84.2, C-H in CSN1CC(C)CC1=O 101.8

CC(=O)OCBr + Cl → CCl + O=COCBr: ΔH 15.3 kcal/mol
  broken: C-C in CC(=O)OCBr 93.8, Cl-H in Cl 103.0
  formed: C-Cl in CCl 83.6, C-H in O=COCBr 97.9

CS(=O)C(Cl)CCCl + S → CS(=O)C(S)CCCl + Cl: ΔH -5.4 kcal/mol
  broken: C-Cl in CS(=O)C(Cl)CCCl 81.8, S-H in S 90.9
  formed: C-S in CS(=O)C(S)CCCl 75.1, Cl-H in Cl 103.0

CC(C)N1CCOC(N)C1 + S → NC1CN(S)CCO1 + CCC: ΔH 8.6 kcal/mol
  broken: N-C in CC(C)N1CCOC(N)C1 78.7, S-H in S 90.9
  formed: N-S in NC1CN(S)CCO1 62.6, C-H in CCC 98.4